**Conformers (calculated, gas phase, atoms numbered as in the SMILES, hydrogens last, from a machine-learned potential, ±0.004 eV)**

**CO[C@H]1N[C@H](N(C)c2nnco2)[C@@H](CO)C[C@H]1[N+](=O)[O-]**

conformer	shape	relative energy (eV)
1	C1-O2-C3-N4 70°; N4-C5-N6-C7 -71°; C5-N6-C8-N9 2°; C5-C13-C14-O15 -178°; C13-C14-O15-H34 72°; O2 on C3 axial; N6 on C5 equatorial; C14 on C13 equatorial; N18 on C17 equatorial	0.000
2	C1-O2-C3-N4 72°; N4-C5-N6-C7 94°; C5-N6-C8-N9 -9°; C5-C13-C14-O15 53°; C13-C14-O15-H34 78°; O2 on C3 axial; N6 on C5 equatorial; C14 on C13 equatorial; N18 on C17 equatorial; hydrogen bond N4-H···N9 2.22 Å	0.012
3	C1-O2-C3-N4 73°; N4-C5-N6-C7 79°; C5-N6-C8-N9 -2°; C5-C13-C14-O15 -73°; C13-C14-O15-H34 56°; O2 on C3 axial; N6 on C5 equatorial; C14 on C13 equatorial; N18 on C17 equatorial; hydrogen bond N4-H···N9 2.20 Å	0.029
4	C1-O2-C3-N4 68°; N4-C5-N6-C7 -71°; C5-N6-C8-N9 -10°; C5-C13-C14-O15 -75°; C13-C14-O15-H34 168°; O2 on C3 axial; N6 on C5 equatorial; C14 on C13 equatorial; N18 on C17 equatorial	0.169

**CO[C@H]1N[C@H](N(C)c2nnco2)[C@@H](CO)C[C@@H]1[N+](=O)[O-]**

conformer	shape	relative energy (eV)
1	C1-O2-C3-N4 158°; N4-C5-N6-C7 -45°; C5-N6-C8-N9 -160°; C5-C13-C14-O15 61°; C13-C14-O15-H34 -82°; O2 on C3 axial; N6 on C5 equatorial; C14 on C13 equatorial; N18 on C17 axial	0.000
2	C1-O2-C3-N4 158°; N4-C5-N6-C7 -68°; C5-N6-C8-N9 137°; C5-C13-C14-O15 -86°; C13-C14-O15-H34 88°; O2 on C3 axial; N6 on C5 equatorial; C14 on C13 equatorial; N18 on C17 axial; hydrogen bond O15-H···N9 2.20 Å	0.002
3	C1-O2-C3-N4 170°; N4-C5-N6-C7 -60°; C5-N6-C8-N9 -3°; C5-C13-C14-O15 55°; C13-C14-O15-H34 -89°; hydrogen bond O15-H···N9 2.10 Å	0.057
4	C1-O2-C3-N4 70°; N4-C5-N6-C7 77°; C5-N6-C8-N9 -3°; C5-C13-C14-O15 -64°; C13-C14-O15-H34 31°; hydrogen bond N4-H···N9 2.29 Å	0.094
5	C1-O2-C3-N4 -51°; N4-C5-N6-C7 84°; C5-N6-C8-N9 -7°; C5-C13-C14-O15 63°; C13-C14-O15-H34 175°; hydrogen bond N4-H···N9 2.27 Å	0.186